## Torsional energies of O/N=C/Br (calculated, isolated molecules, the rest relaxed at each angle, atoms numbered as in the SMILES, hydrogens last, ±0.1 kcal/mol)

H5-O1-N2-C3 angle (degrees)  relative energy (kcal/mol)
0                            5.5
30                           6.5
60                           7.8
90                           7.0
120                          4.2
150                          1.2
180                          0.0
210                          1.2
240                          4.2
270                          7.0
300                          7.8
330                          6.5